**Isomers, calculated (isolated molecules, 298.15 K, ±0.9 kJ/mol)**

**C6H9FO**

isomer,enthalpy above the lowest of these (kJ/mol)
C=C(/C=C\CF)CO,13
C=C(/C=C/CF)CO,0

**C10H18O3**

isomer,enthalpy above the lowest of these (kJ/mol)
CC(C)(C)[C@@H]1CCC[C@@H](C(=O)O)O1,5
CC(C)(C)[C@@H]1CCC[C@H](C(=O)O)O1,0